# Tautomeric equilibria, computed (gas phase, 298.15 K, ±2 kJ/mol)

| tautomer A | tautomer B | ΔH (A to B) (kJ/mol) | ΔG (A to B) (kJ/mol) |
| --- | --- | --- | --- |
| Cc1noc(N(O)CN=O)n1 | Cc1noc(N(O)C=NO)n1 | -60.6 | -60.4 |
| OC(O)=CNC(O)=CCc1ccccc1 | O=C(O)CNC(=O)CCc1ccccc1 | -213.2 | -206.2 |
| O=C(O)CN=C(O)CCc1ccccc1 | O=C(O)CNC(=O)CCc1ccccc1 | -60.1 | -58.3 |
| O=C(CCc1ccccc1)NC=C(O)O | O=C(O)CNC(=O)CCc1ccccc1 | -87.2 | -87.7 |
| CSCC(Cl)=[N+]([O-])O | CSCC(Cl)[N+](=O)[O-] | -49.4 | -48.9 |
| COC(=O)C1C=CC=C2C=C(C)N=C21 | COC(=O)c1cccc2cc(C)[nH]c12 | -180.2 | -176.9 |
| C=C(O)c1ccc2c(Cl)c[nH]c2c1 | CC(=O)c1ccc2c(Cl)c[nH]c2c1 | -53.6 | -54.9 |
| C=C(O)C1C=CC2=C(Cl)C=NC2=C1 | CC(=O)c1ccc2c(Cl)c[nH]c2c1 | -188.3 | -188.9 |
| CC(=O)C1C=CC2=C(Cl)C=NC2=C1 | CC(=O)c1ccc2c(Cl)c[nH]c2c1 | -139.6 | -137.9 |
| CC(O)=c1ccc2c(c1)N=CC=2Cl | CC(=O)c1ccc2c(Cl)c[nH]c2c1 | -121.2 | -119.5 |